Electron affinities of radicals (computed, isolated molecules, 298.15 K, from a machine-learned potential, ±0.02 eV):

radical: anion, electron affinity (eV)
COCOC(=O)[C](N)N(C)C: COCOC(=O)[C-](N)N(C)C, 1.177
COCOC(=O)C([NH])N(C)C: COCOC(=O)C([NH-])N(C)C, 1.755